Computed enthalpies of isomers (gas phase, 298.15 K, from a machine-learned potential, ±0.01 eV):

**C8H12O2**

isomer: relative enthalpy (eV)
- C=C(C)/C=C(\C)OC(C)=O: 0.074
- C=C(C)/C=C(/C)OC(C)=O: 0.000

**C8H14N2O2S2**

- O=C(O[C@H]1CCSCN1)[C@@H]1CNCS1: 0.079
- O=C(O[C@H]1CCSCN1)[C@H]1CNCS1: 0.000